Computed electron affinities of radicals (isolated molecules, 298.15 K, from a machine-learned potential, ±0.5 kcal/mol)

radical: anion; electron affinity (kcal/mol)
- [CH2]C(=O)NC1CN1C(N)=O: [CH2-]C(=O)NC1CN1C(N)=O; 51.4
- COC(=O)[C]1CC(C(=O)O)C(=O)O1: COC(=O)[C-]1CC(C(=O)O)C(=O)O1; 51.9
- NCCNC(=O)[CH]C(N)=O: NCCNC(=O)[CH-]C(N)=O; 59.8
- O=C(O)[CH]BS: O=C(O)[CH-]BS; 68.4
- COC(=O)C1C[C](C(=O)O)C(=O)O1: COC(=O)C1C[C-](C(=O)O)C(=O)O1; 74.6
- CC(=O)NC1CN1C([NH])=O: CC(=O)NC1CN1C([NH-])=O; 74.6
- O=C(O)CB[S]: O=C(O)CB[S-]; 75.4
- NCC[N]C(=O)CC(N)=O: NCC[N-]C(=O)CC(N)=O; 78.0
- [O]C(=O)CBS: O=C([O-])CBS; 79.7
- CC(=O)[N]C1CN1C(N)=O: CC(=O)[N-]C1CN1C(N)=O; 79.7
- [NH]C(=O)CC(=O)NCCN: [NH-]C(=O)CC(=O)NCCN; 80.5
- [C]#CCOC(=O)NC[N+](=O)[O-]: [C-]#CCOC(=O)NC[N+](=O)[O-]; 80.8
- C#CCOC(=O)[N]C[N+](=O)[O-]: C#CCOC(=O)[N-]C[N+](=O)[O-]; 85.3
- COC(=O)C1CC(C([O])=O)C(=O)O1: COC(=O)C1CC(C(=O)[O-])C(=O)O1; 95.8